## Calculated conformers of CSc1cscc1S (isolated molecules, atoms numbered as in the SMILES, hydrogens last, from a machine-learned potential, ±0.4 kJ/mol)

{"conformer": "1", "shape": "C1-S2-C3-C4 106°; C6-C7-S8-H14 161°", "relative_energy_kj_per_mol": 0.00}
{"conformer": "2", "shape": "C1-S2-C3-C4 104°; C6-C7-S8-H14 -10°", "relative_energy_kj_per_mol": 5.73}